Calculated bond dissociation enthalpy by substituent (isolated molecules, 298.15 K, ±2 kJ/mol):

substituent: molecule, product, bond dissociation enthalpy (kJ/mol)
- ethynyl: C#Cc1cc2ccc(OC)cc2o1, C#Cc1cc2ccc(OC)[c]c2o1 + [H], 483.1
- methylthio: COc1ccc2cc(SC)oc2c1, COc1[c]c2oc(SC)cc2cc1 + [H], 482.3
- trifluoromethyl: COc1ccc2cc(C(F)(F)F)oc2c1, COc1[c]c2oc(C(F)(F)F)cc2cc1 + [H], 484.3
- H: COc1ccc2ccoc2c1, COc1[c]c2occc2cc1 + [H], 482.2
- methyl: COc1ccc2cc(C)oc2c1, COc1[c]c2oc(C)cc2cc1 + [H], 481.7
- methylsulfonyl: COc1ccc2cc(S(C)(=O)=O)oc2c1, COc1[c]c2oc(S(C)(=O)=O)cc2cc1 + [H], 484.4
- aminomethyl: COc1ccc2cc(CN)oc2c1, COc1[c]c2oc(CN)cc2cc1 + [H], 481.8
- phenyl: COc1ccc2cc(-c3ccccc3)oc2c1, COc1[c]c2oc(-c3ccccc3)cc2cc1 + [H], 482.1
- acetamido: COc1ccc2cc(NC(C)=O)oc2c1, COc1[c]c2oc(NC(C)=O)cc2cc1 + [H], 481.5
- isopropyl: COc1ccc2cc(C(C)C)oc2c1, COc1[c]c2oc(C(C)C)cc2cc1 + [H], 481.5
- hydroxymethyl: COc1ccc2cc(CO)oc2c1, COc1[c]c2oc(CO)cc2cc1 + [H], 482.0
- methoxy: COc1ccc2cc(OC)oc2c1, COc1[c]c2oc(OC)cc2cc1 + [H], 482.2
- cyano: COc1ccc2cc(C#N)oc2c1, COc1[c]c2oc(C#N)cc2cc1 + [H], 484.7
- bromo: COc1ccc2cc(Br)oc2c1, COc1[c]c2oc(Br)cc2cc1 + [H], 483.5
- dimethylamino: COc1ccc2cc(N(C)C)oc2c1, COc1[c]c2oc(N(C)C)cc2cc1 + [H], 481.1
- chloro: COc1ccc2cc(Cl)oc2c1, COc1[c]c2oc(Cl)cc2cc1 + [H], 483.5
- nitro: COc1ccc2cc([N+](=O)[O-])oc2c1, COc1[c]c2oc([N+](=O)[O-])cc2cc1 + [H], 485.6
- benzyl: COc1ccc2cc(Cc3ccccc3)oc2c1, COc1[c]c2oc(Cc3ccccc3)cc2cc1 + [H], 481.6
- formyl: COc1ccc2cc(C=O)oc2c1, COc1[c]c2oc(C=O)cc2cc1 + [H], 483.7
- tert-butyl: COc1ccc2cc(C(C)(C)C)oc2c1, COc1[c]c2oc(C(C)(C)C)cc2cc1 + [H], 481.4
- acetoxy: COc1ccc2cc(OC(C)=O)oc2c1, COc1[c]c2oc(OC(C)=O)cc2cc1 + [H], 482.5
- acetyl: COc1ccc2cc(C(C)=O)oc2c1, COc1[c]c2oc(C(C)=O)cc2cc1 + [H], 483.0
- carboxy: COc1ccc2cc(C(=O)O)oc2c1, COc1[c]c2oc(C(=O)O)cc2cc1 + [H], 484.1
- hydroxy: COc1ccc2cc(O)oc2c1, COc1[c]c2oc(O)cc2cc1 + [H], 481.9
- cyclopropyl: COc1ccc2cc(C3CC3)oc2c1, COc1[c]c2oc(C3CC3)cc2cc1 + [H], 481.7
- methoxycarbonyl: COC(=O)c1cc2ccc(OC)cc2o1, COC(=O)c1cc2ccc(OC)[c]c2o1 + [H], 483.5
- amino: COc1ccc2cc(N)oc2c1, COc1[c]c2oc(N)cc2cc1 + [H], 481.3
- vinyl: C=Cc1cc2ccc(OC)cc2o1, C=Cc1cc2ccc(OC)[c]c2o1 + [H], 482.2
- ethyl: CCc1cc2ccc(OC)cc2o1, CCc1cc2ccc(OC)[c]c2o1 + [H], 481.6
- fluoro: COc1ccc2cc(F)oc2c1, COc1[c]c2oc(F)cc2cc1 + [H], 483.4
- carbamoyl: COc1ccc2cc(C(N)=O)oc2c1, COc1[c]c2oc(C(N)=O)cc2cc1 + [H], 482.7

- ethyl: CCCCCCCNC(C)=O, [CH2]CCC + [CH2]CCNC(C)=O, 371.1
- formyl: CC(=O)NCCCCCC=O, [CH2]CCNC(C)=O + [CH2]CC=O, 378.4
- cyano: CC(=O)NCCCCCC#N, [CH2]CCNC(C)=O + [CH2]CC#N, 386.2
- methylsulfonyl: CC(=O)NCCCCCS(C)(=O)=O, [CH2]CCNC(C)=O + [CH2]CS(C)(=O)=O, 376.2
- tert-butyl: CC(=O)NCCCCCC(C)(C)C, [CH2]CCNC(C)=O + [CH2]CC(C)(C)C, 371.5
- aminomethyl: CC(=O)NCCCCCCN, [CH2]CCNC(C)=O + [CH2]CCN, 381.2
- H: CCCCCNC(C)=O, [CH2]C + [CH2]CCNC(C)=O, 369.7
- acetyl: CC(=O)CCCCCNC(C)=O, [CH2]CC(C)=O + [CH2]CCNC(C)=O, 380.6
- acetoxy: CC(=O)NCCCCCOC(C)=O, [CH2]CCNC(C)=O + [CH2]COC(C)=O, 383.4
- fluoro: CC(=O)NCCCCCF, [CH2]CCNC(C)=O + [CH2]CF, 377.0
- carbamoyl: CC(=O)NCCCCCC(N)=O, [CH2]CCNC(C)=O + [CH2]CC(N)=O, 390.0
- methyl: CCCCCCNC(C)=O, [CH2]CC + [CH2]CCNC(C)=O, 372.8
- vinyl: C=CCCCCCNC(C)=O, [CH2]CC=C + [CH2]CCNC(C)=O, 372.3
- cyclopropyl: CC(=O)NCCCCCC1CC1, [CH2]CCNC(C)=O + [CH2]CC1CC1, 372.5
- carboxy: CC(=O)NCCCCCC(=O)O, [CH2]CCNC(C)=O + [CH2]CC(=O)O, 384.4
- mercapto: CC(=O)NCCCCCS, [CH2]CCNC(C)=O + [CH2]CS, 372.4
- methylthio: CSCCCCCNC(C)=O, [CH2]CSC + [CH2]CCNC(C)=O, 369.6
- methoxy: COCCCCCNC(C)=O, [CH2]COC + [CH2]CCNC(C)=O, 378.6
- hydroxymethyl: CC(=O)NCCCCCCO, [CH2]CCNC(C)=O + [CH2]CCO, 378.3
- amino: CC(=O)NCCCCCN, [CH2]CCNC(C)=O + [CH2]CN, 372.9
- acetamido: CC(=O)NCCCCCNC(C)=O, [CH2]CNC(C)=O + [CH2]CCNC(C)=O, 387.1
- bromo: CC(=O)NCCCCCBr, [CH2]CCNC(C)=O + [CH2]CBr, 369.8
- methoxycarbonyl: COC(=O)CCCCCNC(C)=O, [CH2]CC(=O)OC + [CH2]CCNC(C)=O, 385.9
- dimethylamino: CC(=O)NCCCCCN(C)C, [CH2]CCNC(C)=O + [CH2]CN(C)C, 371.1
- ethynyl: C#CCCCCCNC(C)=O, C#CC[CH2] + [CH2]CCNC(C)=O, 377.5
- phenyl: CC(=O)NCCCCCc1ccccc1, [CH2]CCNC(C)=O + [CH2]Cc1ccccc1, 377.7
- chloro: CC(=O)NCCCCCCl, [CH2]CCNC(C)=O + [CH2]CCl, 377.3
- hydroxy: CC(=O)NCCCCCO, [CH2]CCNC(C)=O + [CH2]CO, 382.1
- isopropyl: CC(=O)NCCCCCC(C)C, [CH2]CCNC(C)=O + [CH2]CC(C)C, 370.2
- benzyl: CC(=O)NCCCCCCc1ccccc1, [CH2]CCNC(C)=O + [CH2]CCc1ccccc1, 376.0
- trifluoromethyl: CC(=O)NCCCCCC(F)(F)F, [CH2]CCNC(C)=O + [CH2]CC(F)(F)F, 375.6

- acetyl: CC(=O)CNC(=O)OCNC(C)=O, CC(=O)C[N]C(=O)OCNC(C)=O + [H], 472.0
- H: CNC(=O)OCNC(C)=O, C[N]C(=O)OCNC(C)=O + [H], 453.2
- methylsulfonyl: CC(=O)NCOC(=O)NCS(C)(=O)=O, CC(=O)NCOC(=O)[N]CS(C)(=O)=O + [H], 463.0
- ethyl: CCCNC(=O)OCNC(C)=O, CCC[N]C(=O)OCNC(C)=O + [H], 456.9
- ethynyl: C#CCNC(=O)OCNC(C)=O, C#CC[N]C(=O)OCNC(C)=O + [H], 459.1
- hydroxy: CC(=O)NCOC(=O)NCO, CC(=O)NCOC(=O)[N]CO + [H], 460.7
- methoxycarbonyl: COC(=O)CNC(=O)OCNC(C)=O, COC(=O)C[N]C(=O)OCNC(C)=O + [H], 453.4
- isopropyl: CC(=O)NCOC(=O)NCC(C)C, CC(=O)NCOC(=O)[N]CC(C)C + [H], 454.6
- acetoxy: CC(=O)NCOC(=O)NCOC(C)=O, CC(=O)NCOC(=O)[N]COC(C)=O + [H], 478.3
- hydroxymethyl: CC(=O)NCOC(=O)NCCO, CC(=O)NCOC(=O)[N]CCO + [H], 454.1
- trifluoromethyl: CC(=O)NCOC(=O)NCC(F)(F)F, CC(=O)NCOC(=O)[N]CC(F)(F)F + [H], 464.3
- methylthio: CSCNC(=O)OCNC(C)=O, CSC[N]C(=O)OCNC(C)=O + [H], 454.6
- amino: CC(=O)NCOC(=O)NCN, CC(=O)NCOC(=O)[N]CN + [H], 459.9
- phenyl: CC(=O)NCOC(=O)NCc1ccccc1, CC(=O)NCOC(=O)[N]Cc1ccccc1 + [H], 449.8
- cyclopropyl: CC(=O)NCOC(=O)NCC1CC1, CC(=O)NCOC(=O)[N]CC1CC1 + [H], 457.5
- mercapto: CC(=O)NCOC(=O)NCS, CC(=O)NCOC(=O)[N]CS + [H], 457.3
- carbamoyl: CC(=O)NCOC(=O)NCC(N)=O, CC(=O)NCOC(=O)[N]CC(N)=O + [H], 440.9
- bromo: CC(=O)NCOC(=O)NCBr, CC(=O)NCOC(=O)[N]CBr + [H], 460.9
- aminomethyl: CC(=O)NCOC(=O)NCCN, CC(=O)NCOC(=O)[N]CCN + [H], 456.0
- acetamido: CC(=O)NCNC(=O)OCNC(C)=O, CC(=O)NC[N]C(=O)OCNC(C)=O + [H], 469.4
- carboxy: CC(=O)NCOC(=O)NCC(=O)O, CC(=O)NCOC(=O)[N]CC(=O)O + [H], 467.0
- chloro: CC(=O)NCOC(=O)NCCl, CC(=O)NCOC(=O)[N]CCl + [H], 464.6
- dimethylamino: CC(=O)NCOC(=O)NCN(C)C, CC(=O)NCOC(=O)[N]CN(C)C + [H], 455.1
- cyano: CC(=O)NCOC(=O)NCC#N, CC(=O)NCOC(=O)[N]CC#N + [H], 463.3
- formyl: CC(=O)NCOC(=O)NCC=O, CC(=O)NCOC(=O)[N]CC=O + [H], 455.2
- benzyl: CC(=O)NCOC(=O)NCCc1ccccc1, CC(=O)NCOC(=O)[N]CCc1ccccc1 + [H], 460.8
- vinyl: C=CCNC(=O)OCNC(C)=O, C=CC[N]C(=O)OCNC(C)=O + [H], 457.6
- tert-butyl: CC(=O)NCOC(=O)NCC(C)(C)C, CC(=O)NCOC(=O)[N]CC(C)(C)C + [H], 453.1
- nitro: CC(=O)NCOC(=O)NC[N+](=O)[O-], CC(=O)NCOC(=O)[N]C[N+](=O)[O-] + [H], 468.0
- methoxy: COCNC(=O)OCNC(C)=O, COC[N]C(=O)OCNC(C)=O + [H], 462.5
- methyl: CCNC(=O)OCNC(C)=O, CC[N]C(=O)OCNC(C)=O + [H], 453.5
- fluoro: CC(=O)NCOC(=O)NCF, CC(=O)NCOC(=O)[N]CF + [H], 467.5